**Acidities (calculated, isolated molecules, 298.15 K, ±0.02 eV)**

CCNC(=O)NCCN

ion formed: atom, deprotonation enthalpy (eV)
CCNC(=O)[N-]CCN: N, 15.481
CC[N-]C(=O)NCCN: N, 15.514

C=CSC(C=C)C(C)=O

C=CS[C-](C=C)C(C)=O: C, 14.771
C=CSC(C=C)C([CH2-])=O: C, 15.496

O=CCCC[N+](=O)[O-]

O=CCC[CH-][N+](=O)[O-]: C, 15.161
O=C[CH-]CC[N+](=O)[O-]: C, 15.219